## Computed bond dissociation enthalpy by substituent (gas phase, 298.15 K, ±2 kJ/mol)

substituent: molecule; product; bond dissociation enthalpy (kJ/mol)
- fluoro: CC(=O)NC1CCN(F)CC1; CC(=O)NC1[CH]CN(F)CC1 + [H]; 421
- cyclopropyl: CC(=O)NC1CCN(C2CC2)CC1; CC(=O)NC1[CH]CN(C2CC2)CC1 + [H]; 422
- benzyl: CC(=O)NC1CCN(Cc2ccccc2)CC1; CC(=O)NC1[CH]CN(Cc2ccccc2)CC1 + [H]; 422
- isopropyl: CC(=O)NC1CCN(C(C)C)CC1; CC(=O)NC1[CH]CN(C(C)C)CC1 + [H]; 422
- formyl: CC(=O)NC1CCN(C=O)CC1; CC(=O)NC1[CH]CN(C=O)CC1 + [H]; 422
- trifluoromethyl: CC(=O)NC1CCN(C(F)(F)F)CC1; CC(=O)NC1[CH]CN(C(F)(F)F)CC1 + [H]; 423
- carbamoyl: CC(=O)NC1CCN(C(N)=O)CC1; CC(=O)NC1[CH]CN(C(N)=O)CC1 + [H]; 425
- methylsulfonyl: CC(=O)NC1CCN(S(C)(=O)=O)CC1; CC(=O)NC1[CH]CN(S(C)(=O)=O)CC1 + [H]; 427